Reaction enthalpies from bond strengths, calculated (gas phase, 298.15 K, bond dissociation enthalpies in kJ/mol, ±2 kJ/mol)

NC(CO)C(=O)OCCO + Cl -> NCl + O=C(CCO)OCCO: ΔH 115.7 kJ/mol
  broken: N-C in NC(CO)C(=O)OCCO 344.5, Cl-H in Cl 431.1
  formed: N-Cl in NCl 256.4, C-H in O=C(CCO)OCCO 403.5

COC(=O)CCC(C)S(C)(=O)=O + Br -> CC(Br)S(C)(=O)=O + CCC(=O)OC: ΔH 35.2 kJ/mol
  broken: C-C in COC(=O)CCC(C)S(C)(=O)=O 380.9, Br-H in Br 364.7
  formed: C-Br in CC(Br)S(C)(=O)=O 284.3, C-H in CCC(=O)OC 426.1

NC(=O)Oc1ncno1 + CCl -> COC(N)=O + Clc1ncno1: ΔH 14.7 kJ/mol
  broken: O-C in NC(=O)Oc1ncno1 444.8, C-Cl in CCl 349.7
  formed: O-C in COC(N)=O 365.0, C-Cl in Clc1ncno1 414.8